Calculated electron affinities of radicals (isolated molecules, 298.15 K, ±0.02 eV)

radical,anion,electron affinity (eV)
CN(C)CN=CC[NH],CN(C)CN=CC[NH-],1.166
CN(C)CN=CC[O],CN(C)CN=CC[O-],2.273
CN(C)CN=C[CH]C=O,CN(C)CN=C[CH-]C=O,2.522